Relaxed molecules, calculated positions (Å). Atoms in the order of the SMILES, hydrogens last

**C=NOC(=O)Cc1ccco1**

atom x y z
C1 -1.311 -3.142 0.073
N2 -1.972 -2.143 -0.355
O3 -1.083 -1.051 -0.497
C4 -1.724 0.104 -0.847
O5 -2.900 0.225 -0.998
C6 -0.702 1.206 -1.053
C7 0.471 1.153 -0.149
C8 1.798 0.972 -0.353
C9 2.413 1.008 0.942
C10 1.407 1.206 1.826
O11 0.214 1.300 1.181
H12 -0.248 -3.099 0.284
H13 -1.875 -4.050 0.217
H14 -0.352 1.132 -2.083
H15 -1.242 2.146 -0.954
H16 2.279 0.828 -1.304
H17 3.457 0.901 1.177
H18 1.371 1.303 2.895

Bonds of each atom but hydrogen, with their lengths:
C1: N2 1.272, H12 1.085, H13 1.079
N2: C1 1.272, O3 1.415
O3: N2 1.415, C4 1.367
C4: O3 1.367, O5 1.192, C6 1.517
O5: C4 1.192
C6: C4 1.517, C7 1.482, H14 1.090, H15 1.089
C7: C6 1.482, C8 1.355, O11 1.363
C8: C7 1.355, C9 1.434, H16 1.075
C9: C8 1.434, C10 1.354, H17 1.075
C10: C9 1.354, O11 1.359, H18 1.074
O11: C7 1.363, C10 1.359

Double bonds: C1=N2, C4=O5
Aromatic bonds: C7:C8, C7:O11, C8:C9, C9:C10, C10:O11

Angles: C1–N2–O3 108°, N2–O3–C4 113°, O3–C4–O5 126°, O3–C4–C6 109°, O5–C4–C6 125°, C4–C6–C7 115°, C6–C7–C8 133°, C6–C7–O11 116°, C8–C7–O11 110°, C7–C8–C9 106°, C8–C9–C10 106°, C9–C10–O11 111°, C7–O11–C10 107°

**CP(C)[C@H](CC=O)CCCO**

atom x y z
C1 0.624 -2.934 0.694
P2 -0.599 -1.689 1.283
C3 -1.924 -2.049 0.063
C4 0.140 -0.172 0.513
C5 1.442 0.188 1.230
C6 2.568 0.649 0.345
O7 2.563 0.623 -0.862
C8 -0.863 0.985 0.557
C9 -0.411 2.250 -0.170
C10 -0.320 2.084 -1.673
O11 -1.614 1.716 -2.146
H12 0.809 -2.840 -0.378
H13 1.568 -2.834 1.226
H14 0.237 -3.930 0.900
H15 -2.770 -1.379 0.202
H16 -2.275 -3.068 0.222
H17 -1.561 -1.956 -0.963
H18 0.374 -0.415 -0.527
H19 1.277 0.965 1.984
H20 1.856 -0.656 1.796
H21 3.462 1.011 0.885
H22 -1.066 1.226 1.604
H23 -1.809 0.670 0.117
H24 0.562 2.586 0.198
H25 -1.122 3.050 0.042
H26 0.417 1.321 -1.930
H27 -0.003 3.027 -2.124
H28 -1.559 1.577 -3.091

Bonds of each atom but hydrogen, with their lengths:
C1: P2 1.842, H12 1.092, H13 1.088, H14 1.088
P2: C1 1.842, C3 1.837, C4 1.855
C3: P2 1.837, H15 1.088, H16 1.089, H17 1.092
C4: P2 1.855, C5 1.529, C8 1.532, H18 1.093
C5: C4 1.529, C6 1.505, H19 1.095, H20 1.097
C6: C5 1.505, O7 1.207, H21 1.105
O7: C6 1.207
C8: C4 1.532, C9 1.527, H22 1.093, H23 1.090
C9: C8 1.527, C10 1.515, H24 1.093, H25 1.091
C10: C9 1.515, O11 1.426, H26 1.092, H27 1.092
O11: C10 1.426, H28 0.957

Double bond: C6=O7

Angles: C1–P2–C3 98°, C1–P2–C4 99°, C3–P2–C4 100°, P2–C4–C5 110°, P2–C4–C8 110°, C5–C4–C8 111°, C4–C5–C6 116°, C5–C6–O7 125°, C4–C8–C9 115°, C8–C9–C10 114°, C9–C10–O11 108°